Calculated geometry of NCc1ccc([N+](=O)[O-])cn1, C6H7N3O2 (gas phase, Å, at the energy minimum)

18
NCc1ccc([N+](=O)[O-])cn1
H -0.3563 -1.1700 2.6225
O -0.5724 -1.3030 -3.8715
C -0.3966 -0.1292 2.2919
H 1.4761 0.3371 2.9626
H 0.8504 1.7075 0.6849
H -1.4029 0.2304 2.5144
C -0.7203 -1.2247 -1.1625
H 0.2876 0.9154 3.9034
C -0.2391 -0.1322 0.7933
H -1.1743 -2.0671 -1.6631
O 0.6138 0.5098 -3.9560
N 0.5572 0.7594 2.9429
C -0.0733 -0.2404 -1.8952
H 1.0161 1.6006 -1.8394
N -0.7976 -1.1749 0.1650
N -0.0058 -0.3532 -3.3517
C 0.4236 0.8937 0.1198
C 0.5138 0.8406 -1.2612

Rotational constants (GHz): 3.538, 0.587, 0.508